Tautomers, computed (isolated molecules, 298.15 K, ±1.4 to 3 kJ/mol)

{"tautomer_a": "C=C(O)NC1=NC(=CC)CC(S(C)(=O)=O)=C1", "tautomer_b": "CCc1cc(S(C)(=O)=O)cc(NC(C)=O)n1", "delta_h_a_to_b_kj_per_mol": -182.7, "delta_g_a_to_b_kj_per_mol": -185.8}
{"tautomer_a": "C=C(O)N=C1C=C(S(C)(=O)=O)CC(CC)=N1", "tautomer_b": "CCc1cc(S(C)(=O)=O)cc(NC(C)=O)n1", "delta_h_a_to_b_kj_per_mol": -181.9, "delta_g_a_to_b_kj_per_mol": -185.5}
{"tautomer_a": "C=C(O)Nc1cc(S(C)(=O)=O)cc(CC)n1", "tautomer_b": "CCc1cc(S(C)(=O)=O)cc(NC(C)=O)n1", "delta_h_a_to_b_kj_per_mol": -90.0, "delta_g_a_to_b_kj_per_mol": -94.3}
{"tautomer_a": "CCc1cc(S(C)(=O)=O)cc(=NC(C)=O)[nH]1", "tautomer_b": "CCc1cc(S(C)(=O)=O)cc(NC(C)=O)n1", "delta_h_a_to_b_kj_per_mol": -34.3, "delta_g_a_to_b_kj_per_mol": -36.4}
{"tautomer_a": "O=CCCC1CC1", "tautomer_b": "OC=CCC1CC1", "delta_h_a_to_b_kj_per_mol": 36.5, "delta_g_a_to_b_kj_per_mol": 38.3}
{"tautomer_a": "NN=c1[nH]ncs1", "tautomer_b": "NNc1nncs1", "delta_h_a_to_b_kj_per_mol": -12.1, "delta_g_a_to_b_kj_per_mol": -7.5}
{"tautomer_a": "N#CCC=CC=CO", "tautomer_b": "N#CCC=CCC=O", "delta_h_a_to_b_kj_per_mol": -12.4, "delta_g_a_to_b_kj_per_mol": -13.9}
{"tautomer_a": "OC#CCc1ccccc1", "tautomer_b": "O=C=CCc1ccccc1", "delta_h_a_to_b_kj_per_mol": -128.5, "delta_g_a_to_b_kj_per_mol": -122.9}
{"tautomer_a": "CC(O)=COC(O)C(=O)C(N)=O", "tautomer_b": "CC(=O)COC(=O)C(O)C(N)=O", "delta_h_a_to_b_kj_per_mol": -108.5, "delta_g_a_to_b_kj_per_mol": -107.7}
{"tautomer_a": "CC(=O)COC(=O)C(O)C(=N)O", "tautomer_b": "CC(=O)COC(=O)C(O)C(N)=O", "delta_h_a_to_b_kj_per_mol": -62.1, "delta_g_a_to_b_kj_per_mol": -60.7}
{"tautomer_a": "CC(O)=COC(=O)C(=O)C(N)O", "tautomer_b": "CC(=O)COC(=O)C(O)C(N)=O", "delta_h_a_to_b_kj_per_mol": -130.7, "delta_g_a_to_b_kj_per_mol": -127.7}
{"tautomer_a": "C=C(O)COC(=O)C(O)=C(N)O", "tautomer_b": "CC(=O)COC(=O)C(O)C(N)=O", "delta_h_a_to_b_kj_per_mol": -96.5, "delta_g_a_to_b_kj_per_mol": -97.2}